Bonds broken and formed, calculated (gas phase, 298.15 K, bond dissociation enthalpies in kJ/mol, from a machine-learned potential, ±2 kJ/mol)

CCC(CF)CCC(C)(C)C + water, O -> OCF + CCCCCC(C)(C)C: ΔH 26.4 kJ/mol
  broken: C-C in CCC(CF)CCC(C)(C)C 375.6, O-H in water, O 496.4
  formed: C-O in OCF 431.5, C-H in CCCCCC(C)(C)C 414.1

CCC(CN)CCO + water, O -> CCC(CO)CCO + ammonia, N: ΔH 15.8 kJ/mol
  broken: C-N in CCC(CN)CCO 368.6, O-H in water, O 496.4
  formed: C-O in CCC(CO)CCO 400.6, N-H in ammonia, N 448.6

CCC(O)CCF + methane, C -> CCC(C)O + CCF: ΔH 11.7 kJ/mol
  broken: C-C in CCC(O)CCF 369.3, C-H in methane, C 438.0
  formed: C-C in CCC(C)O 365.0, C-H in CCF 430.6

CCCC(C=O)CCCO + methane, C -> CCCC(C=O)CCC + methanol, CO: ΔH 22.5 kJ/mol
  broken: C-C in CCCC(C=O)CCCO 360.5, C-H in methane, C 438.0
  formed: C-C in CCCC(C=O)CCC 374.4, C-H in methanol, CO 401.6

CCCC(CC(N)=O)C(F)(F)F + ammonia, N -> NC(F)(F)F + CCCCCC(N)=O: ΔH 14.3 kJ/mol
  broken: C-C in CCCC(CC(N)=O)C(F)(F)F 418.1, N-H in ammonia, N 448.6
  formed: C-N in NC(F)(F)F 436.3, C-H in CCCCCC(N)=O 416.1